**Bond strengths, computed (isolated molecules, 298.15 K, machine-learned potential, ±2 kJ/mol)**

Oc1cc2ccc(C3CC3)cc2o1

bond  radicals formed                                   bond dissociation enthalpy (kJ/mol)
C-H   Oc1[c]c2ccc(C3CC3)cc2o1 + [H] (hydrogen atom)     509.1
C-O   [OH] (hydroxyl radical) + [c]1cc2ccc(C3CC3)cc2o1  498.8
C-H   Oc1cc2ccc(C3CC3)[c]c2o1 + [H] (hydrogen atom)     479.0
C-H   Oc1cc2[c]cc(C3CC3)cc2o1 + [H] (hydrogen atom)     474.2
C-C   Oc1cc2cc[c]cc2o1 + [CH]1CC1                       471.2
C-H   Oc1cc2c[c]c(C3CC3)cc2o1 + [H] (hydrogen atom)     470.5
C-H   Oc1cc2ccc(C3[CH]C3)cc2o1 + [H] (hydrogen atom)    454.9
C-H   Oc1cc2ccc([C]3CC3)cc2o1 + [H] (hydrogen atom)     403.9
O-H   [O]c1cc2ccc(C3CC3)cc2o1 + [H] (hydrogen atom)     278.0

Oc1cc2ccc(Cl)cc2o1

bond  radicals formed                              bond dissociation enthalpy (kJ/mol)
C-H   Oc1[c]c2ccc(Cl)cc2o1 + [H] (hydrogen atom)   510.6
C-O   [OH] (hydroxyl radical) + Clc1ccc2c[c]oc2c1  500.9
C-H   Oc1cc2ccc(Cl)[c]c2o1 + [H] (hydrogen atom)   488.5
C-H   Oc1cc2c[c]c(Cl)cc2o1 + [H] (hydrogen atom)   480.2
C-H   Oc1cc2[c]cc(Cl)cc2o1 + [H] (hydrogen atom)   476.1
C-Cl  Oc1cc2cc[c]cc2o1 + [Cl] (chlorine atom)      405.4
O-H   [O]c1cc2ccc(Cl)cc2o1 + [H] (hydrogen atom)   285.5

Oc1cc2ccc(F)cc2o1

bond  radicals formed                             bond dissociation enthalpy (kJ/mol)
C-F   Oc1cc2cc[c]cc2o1 + [F] (fluorine atom)      527.2
C-H   Oc1[c]c2ccc(F)cc2o1 + [H] (hydrogen atom)   510.4
C-O   [OH] (hydroxyl radical) + Fc1ccc2c[c]oc2c1  500.1
C-H   Oc1cc2ccc(F)[c]c2o1 + [H] (hydrogen atom)   492.2
C-H   Oc1cc2c[c]c(F)cc2o1 + [H] (hydrogen atom)   483.3
C-H   Oc1cc2[c]cc(F)cc2o1 + [H] (hydrogen atom)   476.5
O-H   [O]c1cc2ccc(F)cc2o1 + [H] (hydrogen atom)   283.4

Oc1cc2ccc(S)cc2o1

bond  radicals formed                             bond dissociation enthalpy (kJ/mol)
C-H   Oc1[c]c2ccc(S)cc2o1 + [H] (hydrogen atom)   510.3
C-O   [OH] (hydroxyl radical) + Sc1ccc2c[c]oc2c1  500.2
C-H   Oc1cc2ccc(S)[c]c2o1 + [H] (hydrogen atom)   482.0
C-H   Oc1cc2[c]cc(S)cc2o1 + [H] (hydrogen atom)   474.9
C-H   Oc1cc2c[c]c(S)cc2o1 + [H] (hydrogen atom)   473.7
C-S   Oc1cc2cc[c]cc2o1 + [SH] (sulfanyl radical)  366.5
S-H   Oc1cc2ccc([S])cc2o1 + [H] (hydrogen atom)   323.6
O-H   [O]c1cc2ccc(S)cc2o1 + [H] (hydrogen atom)   278.3